## Bonds broken and formed, calculated (gas phase, 298.15 K, bond dissociation enthalpies in kJ/mol, ±2 kJ/mol)

NC(=O)CC(=O)OCCl + chlorine (ClCl) → O=C(CCl)OCCl + NC(=O)Cl: ΔH -77.0 kJ/mol
  broken: C-C in NC(=O)CC(=O)OCCl 349.1, Cl-Cl in chlorine (ClCl) 242.0
  formed: C-Cl in O=C(CCl)OCCl 314.9, C-Cl in NC(=O)Cl 353.2

NC(=O)CC(=O)OCS + methane (C) → CC(=O)OCS + acetamide (CC(N)=O): ΔH 9.1 kJ/mol
  broken: C-C in NC(=O)CC(=O)OCS 381.9, C-H in methane (C) 438.0
  formed: C-C in CC(=O)OCS 398.6, C-H in acetamide (CC(N)=O) 412.2